Computed bond lengths and angles (isolated molecules, atoms numbered as in the SMILES, hydrogens last):

NS(=O)(=O)c1cc2ccccc2c(OC(=O)O)c1S(N)(=O)=O:

bond,length (Å)
N1-S2,1.615
S2=O3,1.425
S2=O4,1.428
S2-C5,1.797
C5:C6,1.369
C6:C7,1.413
C7:C8,1.414
C8:C9,1.371
C9:C10,1.411
C10:C11,1.373
C11:C12,1.415
C12:C13,1.422
C13-O14,1.382
O14-C15,1.340
C15=O16,1.201
C15-O17,1.325
C13:C18,1.381
C18-S19,1.796
S19-N20,1.610
S19=O21,1.428
S19=O22,1.422
C18:C5,1.439
C12:C7,1.410
N1-H23,1.013
N1-H24,1.009
C6-H25,1.080
C8-H26,1.081
C9-H27,1.080
C10-H28,1.080
C11-H29,1.079
O17-H30,0.963
N20-H31,1.016
N20-H32,1.014

angle,value (degrees)
N1-S2-O3,106.0
N1-S2-O4,107.9
N1-S2-C5,109.3
O3-S2-O4,120.4
O3-S2-C5,106.1
O4-S2-C5,106.9
S2-C5-C6,113.5
S2-C5-C18,125.9
C6-C5-C18,120.5
C5-C6-C7,121.7
C6-C7-C8,121.5
C6-C7-C12,118.9
C8-C7-C12,119.5
C7-C8-C9,120.2

Cc1ccc(-c2cc(CO)no2)cc1:

bond,length (Å)
C1-C2,1.502
C2:C3,1.397
C3:C4,1.386
C4:C5,1.397
C5-C6,1.458
C6:C7,1.360
C7:C8,1.419
C8-C9,1.494
C9-O10,1.419
C8:N11,1.310
N11:O12,1.392
C5:C13,1.395
C13:C14,1.389
C14:C2,1.393
O12:C6,1.349
C1-H15,1.088
C1-H16,1.089
C1-H17,1.091
C3-H18,1.082
C4-H19,1.081
C7-H20,1.074
C9-H21,1.091
C9-H22,1.088
O10-H23,0.959
C13-H24,1.080
C14-H25,1.082

angle,value (degrees)
C1-C2-C3,120.6
C1-C2-C14,121.2
C3-C2-C14,118.2
C2-C3-C4,121.1
C3-C4-C5,120.4
C4-C5-C6,120.1
C4-C5-C13,119.0
C6-C5-C13,120.9
C5-C6-C7,133.3
C5-C6-O12,117.2
C7-C6-O12,109.5
C6-C7-C8,103.9
C7-C8-C9,128.6
C7-C8-N11,111.8

C=C(C)c1ccnc(C(C)=O)n1:

bond,length (Å)
C1=C2,1.338
C2-C3,1.500
C2-C4,1.479
C4:C5,1.397
C5:C6,1.385
C6:N7,1.333
N7:C8,1.338
C8-C9,1.518
C9-C10,1.503
C9=O11,1.208
C8:N12,1.326
N12:C4,1.340
C1-H13,1.080
C1-H14,1.081
C3-H15,1.087
C3-H16,1.091
C3-H17,1.091
C5-H18,1.079
C6-H19,1.082
C10-H20,1.085
C10-H21,1.089
C10-H22,1.089

angle,value (degrees)
C1-C2-C3,122.3
C1-C2-C4,119.7
C3-C2-C4,118.0
C2-C4-C5,122.0
C2-C4-N12,117.9
C5-C4-N12,120.2
C4-C5-C6,117.5
C5-C6-N7,122.5
C6-N7-C8,115.4
N7-C8-C9,116.2
N7-C8-N12,127.0
C9-C8-N12,116.7
C8-C9-C10,116.9
C8-C9-O11,120.3

CC(=O)O[C@@H]1C=C1F:

bond,length (Å)
C1-C2,1.499
C2=O3,1.203
C2-O4,1.352
O4-C5,1.430
C5-C6,1.509
C6=C7,1.292
C7-F8,1.307
C7-C5,1.448
C1-H9,1.088
C1-H10,1.084
C1-H11,1.088
C5-H12,1.082
C6-H13,1.072

angle,value (degrees)
C1-C2-O3,125.8
C1-C2-O4,110.9
O3-C2-O4,123.3
C2-O4-C5,114.6
O4-C5-C6,115.7
O4-C5-C7,119.3
C6-C5-C7,51.8
C5-C6-C7,61.7
C6-C7-F8,148.1
C6-C7-C5,66.6
F8-C7-C5,145.3

CO[C@@H]1Nc2nc(NN)nnc2[C@H]1C(F)F:

bond,length (Å)
C1-O2,1.415
O2-C3,1.402
C3-N4,1.454
N4-C5,1.352
C5:N6,1.304
N6:C7,1.363
C7-N8,1.362
N8-N9,1.404
C7:N10,1.331
N10:N11,1.358
N11:C12,1.297
C12-C13,1.500
C13-C14,1.511
C14-F15,1.359
C14-F16,1.360
C13-C3,1.545
C12:C5,1.418
C1-H17,1.094
C1-H18,1.092
C1-H19,1.085
C3-H20,1.093
N4-H21,1.003
N8-H22,1.004
N9-H23,1.012
N9-H24,1.015
C13-H25,1.088
C14-H26,1.088

angle,value (degrees)
C1-O2-C3,112.8
O2-C3-N4,113.1
O2-C3-C13,107.0
N4-C3-C13,104.1
C3-N4-C5,112.2
N4-C5-N6,127.7
N4-C5-C12,109.5
N6-C5-C12,122.8
C5-N6-C7,111.5
N6-C7-N8,114.3
N6-C7-N10,128.5
N8-C7-N10,117.2
C7-N8-N9,121.4
C7-N10-N11,117.7

CSC(=S)CB(O)O:

bond,length (Å)
C1-S2,1.790
S2-C3,1.745
C3=S4,1.628
C3-C5,1.499
C5-B6,1.592
B6-O7,1.357
B6-O8,1.360
C1-H9,1.086
C1-H10,1.088
C1-H11,1.086
C5-H12,1.095
C5-H13,1.087
O7-H14,0.960
O8-H15,0.962

angle,value (degrees)
C1-S2-C3,103.1
S2-C3-S4,124.6
S2-C3-C5,111.3
S4-C3-C5,124.0
C3-C5-B6,112.5
C5-B6-O7,117.3
C5-B6-O8,123.6
O7-B6-O8,119.1